Computed geometry (isolated molecules, Å, at the energy minimum):

18
C7H9NO
H -1.1305 -2.5950 -0.7647
C -0.4121 -0.1547 -0.9126
N 1.9938 -2.2498 -2.3058
H -1.3722 0.3294 -0.7859
H 0.8445 1.2702 3.1013
H 1.5930 -0.2934 -0.3484
C -0.6390 1.7261 1.5012
H -0.7507 -0.8362 -2.9053
H -0.0381 -0.1858 2.4461
H -1.5710 1.3020 1.1610
C 0.6334 1.2336 0.8810
C 0.6421 0.2018 -0.1776
C 0.9374 -1.8016 -2.1654
C 0.2756 0.8359 2.2942
O -1.3399 -2.2660 -1.6435
H 1.4362 1.9546 0.8038
C -0.4130 -1.2401 -1.9509
H -0.6893 2.7691 1.7715
SMILES: N#C[C@@H](O)/C=C/C1CC1

18
C7H9NO
N 0.5884 -0.3489 -3.0437
H 2.1588 -1.4654 0.8465
H -2.4181 -1.2663 0.7894
H -2.9190 -0.1108 -0.5275
H -0.0565 -1.2352 1.6397
C 2.0641 -0.0857 -0.8722
C 0.2243 -0.6808 0.7496
H 1.5847 1.6108 -0.0692
H -0.6070 0.7117 -0.7205
H -1.6401 0.6576 2.1950
C 1.2301 -0.2307 -2.0890
C -1.7989 0.8312 1.1413
C 1.4784 -0.8236 0.3056
H 3.0329 -0.5169 -1.1173
C -2.2631 -0.3145 0.3040
C -0.8354 0.1634 0.1815
H -2.1394 1.8222 0.8858
O 2.3157 1.2819 -0.5989
SMILES: N#C[C@@H](O)/C=C\C1CC1